# Bonds broken and formed (computed, gas phase, 298.15 K, bond dissociation enthalpies in kJ/mol, ±1.8 kJ/mol)

C=NC(=O)CO + O (water) → OCO + C=NC=O; broken C-C in C=NC(=O)CO 285.3, O-H in O (water) 496.4; formed C-O in OCO 412.8, C-H in C=NC=O 307.9; ΔH 781.7 - 720.7 = 61.0 kJ/mol